Calculated enthalpies of isomers (isolated molecules, 298.15 K, from a machine-learned potential, ±0.011 eV)

**C13H13N3**

isomer: relative enthalpy (eV)
CN(/C=C/CC#N)Cc1ccc(C#N)cc1: 0.000
CN(/C=C\CC#N)Cc1ccc(C#N)cc1: 0.171

**C14H19N3O5S**

COC(=O)[C@@]12CCNC[C@@H]1O[C@@H](S(=O)(=O)c1cnccn1)CC2: 0.000
COC(=O)[C@@]12CCNC[C@H]1O[C@@H](S(=O)(=O)c1cnccn1)CC2: 0.005
COC(=O)[C@@]12CCNC[C@H]1O[C@H](S(=O)(=O)c1cnccn1)CC2: 0.058
COC(=O)[C@@]12CCNC[C@@H]1O[C@H](S(=O)(=O)c1cnccn1)CC2: 0.193

**C9H8N2OS**

N#Cc1ccc(/C(CS)=N/O)cc1: 0.000
N#Cc1ccc(/C(CS)=N\O)cc1: 0.108

**C7H11FOS**

CC(=O)[C@@H]1CSCC[C@H]1F: 0.000
CC(=O)[C@@H]1CSCC[C@@H]1F: 0.026